# Computed electron affinities of radicals (isolated molecules, 298.15 K, ±3 kJ/mol)

radical: anion, electron affinity (kJ/mol)
- [CH2]C(=O)OCC(=O)Nc1cccc(C#N)c1: [CH2-]C(=O)OCC(=O)Nc1cccc(C#N)c1, 277.3
- CC(=O)O[CH]C(=O)Nc1cccc(C#N)c1: CC(=O)O[CH-]C(=O)Nc1cccc(C#N)c1, 216.5
- CC(=O)OCC(=O)[N]c1cccc(C#N)c1: CC(=O)OCC(=O)[N-]c1cccc(C#N)c1, 336.4